Proton affinities, computed (gas phase, 298.15 K, machine-learned potential, ±2 kJ/mol):

Sc1ncc[nH]1

ion formed: atom, proton affinity (kJ/mol)
[SH2+]c1ncc[nH]1: S, 757.1

c1ccc(-c2c[nH]c(-c3ccccc3)n2)cc1

c1ccc(-c2c[nH]c(-c3ccccc3)[nH+]2)cc1: N, 981.8

c1ccc(-c2c[nH]cn2)cc1

c1ccc(-c2c[nH]c[nH+]2)cc1: N, 956.0

c1ccc(Cc2c[nH]c(C3CC3)n2)cc1

c1ccc(Cc2c[nH]c(C3CC3)[nH+]2)cc1: N, 994.6

c1ccc(Cc2nc(C3CC3)c[nH]2)cc1

c1ccc(Cc2[nH]cc(C3CC3)[nH+]2)cc1: N, 993.0

c1nc(C2CC2)c[nH]1

c1[nH]cc(C2CC2)[nH+]1: N, 967.0

Brc1cccc(Br)n1

Brc1cccc(Br)[nH+]1: N, 886.2

C#Cc1cccc(Br)n1

C#Cc1cccc(Br)[nH+]1: N, 909.5

C#Cc1cccc(C#C)n1

C#Cc1cccc(C#C)[nH+]1: N, 934.0

C#Cc1cccc(C#N)n1

C#Cc1cccc(C#N)[nH+]1: N, 877.6
C#Cc1cccc(C#[NH+])n1: N, 798.5

C#Cc1cccc(C(=O)OC)n1

C#Cc1cccc(C(=O)OC)[nH+]1: N, 944.9
C#Cc1cccc(C(=[OH+])OC)n1: O, 885.2